## Conformers of C#C[C@H]1[C@H]2N[C@@H]3SCC[C@H](C(F)F)[C@@]3(C(C)(C)C)[C@H]2CC[C@@H]1OC, calculated (isolated molecules, atoms numbered as in the SMILES, hydrogens last, ±0.4 kJ/mol)

conformer	shape	energy above the lowest (kJ/mol)
1	C9-C10-C11-F12 59°; C10-C14-C15-C16 -146°; C21-C22-O23-C24 85°; C2 on C3 equatorial; N5 on C4 axial; C14 on C19 equatorial; O23 on C22 equatorial; N5 on C6 equatorial; C11 on C10 equatorial; C15 on C14 axial; C19 on C14 equatorial	0.0
2	C9-C10-C11-F12 -48°; C10-C14-C15-C16 90°; C21-C22-O23-C24 85°; C2 on C3 equatorial; N5 on C4 axial; C14 on C19 equatorial; O23 on C22 equatorial; N5 on C6 equatorial; C11 on C10 equatorial; C15 on C14 axial; C19 on C14 equatorial	6.2
3	C9-C10-C11-F12 58°; C10-C14-C15-C16 -157°; C21-C22-O23-C24 77°	9.7
4	C9-C10-C11-F12 72°; C10-C14-C15-C16 79°; C21-C22-O23-C24 76°	10.0
5	C9-C10-C11-F12 -177°; C10-C14-C15-C16 91°; C21-C22-O23-C24 84°; C2 on C3 equatorial; N5 on C4 axial; C14 on C19 equatorial; O23 on C22 equatorial; N5 on C6 equatorial; C11 on C10 equatorial; C15 on C14 axial; C19 on C14 equatorial	11.2